Conformers, computed (isolated molecules, atoms numbered as in the SMILES, hydrogens last, machine-learned potential, ±0.1 kcal/mol)

**C#C[C@H]1C[C@@H]2CCCN(CNC)[C@H]2C[C@H]1C(C)C**

| conformer | shape | energy above the lowest (kcal/mol) |
| --- | --- | --- |
| 1 | C8-N9-C10-N11 -72°; N9-C10-N11-C12 -176°; C14-C15-C16-C17 177°; C2 on C3 axial; C6 on C5 equatorial; N9 on C13 equatorial; C16 on C15 equatorial; C4 on C5 equatorial; C10 on N9 equatorial; C14 on C13 equatorial | 0.00 |
| 2 | C8-N9-C10-N11 136°; N9-C10-N11-C12 -61°; C14-C15-C16-C17 -62°; C2 on C3 axial; C6 on C5 equatorial; N9 on C13 equatorial; C16 on C15 equatorial; C4 on C5 equatorial; C10 on N9 equatorial; C14 on C13 equatorial | 0.59 |
| 3 | C8-N9-C10-N11 144°; N9-C10-N11-C12 -171°; C14-C15-C16-C17 -62°; C2 on C3 axial; C6 on C5 equatorial; N9 on C13 equatorial; C16 on C15 equatorial; C4 on C5 equatorial; C10 on N9 equatorial; C14 on C13 equatorial | 1.25 |
| 4 | C8-N9-C10-N11 -62°; N9-C10-N11-C12 -79°; C14-C15-C16-C17 -61°; C2 on C3 axial; C6 on C5 equatorial; N9 on C13 equatorial; C16 on C15 equatorial; C4 on C5 equatorial; C10 on N9 equatorial; C14 on C13 equatorial | 1.84 |
| 5 | C8-N9-C10-N11 -67°; N9-C10-N11-C12 177°; C14-C15-C16-C17 43°; C2 on C3 axial; C6 on C5 equatorial; N9 on C13 equatorial; C16 on C15 equatorial; C4 on C5 equatorial; C10 on N9 equatorial; C14 on C13 equatorial | 2.27 |

**CNc1ccnnc1/N=C/COC(=O)c1cccc2c1C[C@H](N)C2**

| conformer | shape | energy above the lowest (kcal/mol) |
| --- | --- | --- |
| 1 | C1-N2-C3-C4 -10°; N7-C8-N9-C10 19°; N9-C10-C11-O12 4°; C10-C11-O12-C13 -71°; C11-O12-C13-O14 -24° | 0.00 |
| 2 | C1-N2-C3-C4 -11°; N7-C8-N9-C10 22°; N9-C10-C11-O12 -3°; C10-C11-O12-C13 177°; C11-O12-C13-O14 0° | 1.65 |
| 3 | C1-N2-C3-C4 12°; N7-C8-N9-C10 23°; N9-C10-C11-O12 135°; C10-C11-O12-C13 175°; C11-O12-C13-O14 0° | 3.90 |
| 4 | C1-N2-C3-C4 11°; N7-C8-N9-C10 8°; N9-C10-C11-O12 164°; C10-C11-O12-C13 -69°; C11-O12-C13-O14 -1° | 4.36 |
| 5 | C1-N2-C3-C4 -12°; N7-C8-N9-C10 -32°; N9-C10-C11-O12 -146°; C10-C11-O12-C13 -80°; C11-O12-C13-O14 0° | 4.55 |